## Computed geometry and vibrations of O=C(N[C@@H]1c2ccccc2C[C@H]2CCCN[C@H]21)c1nccnn1, C17H19N5O (gas phase, Å, at the energy minimum)

Vibrational wavenumbers, cm⁻¹: 21, 30, 34, 56, 66, 109, 133, 144, 168, 195, 218, 233, 273, 292, 312, 335, 357, 368, 409, 426, 442, 461, 475, 490, 518, 554, 572, 594, 622, 638, 641, 695, 734, 737, 745, 763, 782, 804, 836, 848, 866, 879, 882, 892, 897, 920, 945, 960, 968, 999, 1009, 1013, 1024, 1028, 1060, 1066, 1076, 1083, 1110, 1114, 1126, 1137, 1154, 1161, 1174, 1178, 1200, 1204, 1209, 1214, 1233, 1260, 1266, 1293, 1311, 1323, 1328, 1338, 1351, 1366, 1373, 1380, 1381, 1387, 1402, 1410, 1429, 1450, 1472, 1488, 1490, 1497, 1498, 1512, 1533, 1546, 1577, 1591, 1632, 1654, 1753, 2940, 2948, 3015, 3028, 3038, 3040, 3048, 3069, 3083, 3086, 3096, 3166, 3169, 3181, 3189, 3204, 3210, 3512, 3606
Zero-point energy: 9.474 eV
Entropy at 298.15 K (vibrations below 60 cm^-1 counted as 60): 579.7 J/(mol K)
Rotational constants (GHz): 0.370, 0.176, 0.140

42
O=C(N[C@@H]1c2ccccc2C[C@H]2CCCN[C@H]21)c1nccnn1 C17H19N5O
C -2.633 2.979 0.043
H -0.356 0.486 -4.413
N 0.795 -0.964 0.684
N 4.583 -1.202 1.899
H 1.634 -0.849 0.138
H -0.760 3.811 -0.662
C -0.044 -1.612 -4.116
C -1.106 3.013 -0.001
C -0.524 1.670 -0.445
C -0.477 -0.021 -2.335
H -0.729 3.242 1.000
H -4.207 1.711 0.803
H -1.160 -1.568 0.527
H 4.066 -2.014 5.114
N -2.548 0.554 0.300
C 3.840 -1.760 4.086
C 4.854 -1.508 3.160
H -2.834 1.921 1.901
C -1.097 0.565 0.438
C 2.365 -1.379 2.454
H -0.806 0.767 1.481
H 0.095 -1.817 -5.168
H 0.225 -3.658 -3.506
C -0.519 -0.804 0.078
H -3.013 3.899 0.490
N 2.568 -1.697 3.737
H 0.561 1.686 -0.293
C -3.121 1.783 0.847
C -0.296 -0.318 -3.689
N 3.303 -1.137 1.541
H -2.919 -0.241 0.806
C -0.143 -2.361 -1.839
H -0.082 -3.155 -1.105
H -3.043 2.919 -0.965
C -0.396 -1.057 -1.405
C 0.031 -2.645 -3.184
H -0.251 2.091 -2.538
H 5.900 -1.551 3.426
C -0.806 1.387 -1.916
C 0.925 -1.270 1.990
H -1.866 1.551 -2.118
O -0.005 -1.446 2.755